# Tautomers, calculated (gas phase, 298.15 K, ±1.4 kJ/mol)

tautomer A: tautomer B; ΔH (A to B) (kJ/mol); ΔG (A to B) (kJ/mol)
- OC=C(Cl)CCCl: O=CC(Cl)CCCl; -19.4; -20.5
- OC=C(Cl)CO: O=CC(Cl)CO; -34.5; -32.1
- OC=C(Cl)Cc1ccc(Cl)cc1: O=CC(Cl)Cc1ccc(Cl)cc1; -17.0; -18.1
- OC=C([SiH3])CBr: O=CC([SiH3])CBr; -18.5; -19.8
- OC=C([SiH3])Cc1ccco1: O=CC([SiH3])Cc1ccco1; -24.1; -25.8
- OC=CC(=CO)CCl: O=CCC(C=O)CCl; -56.3; -56.9
- O=CCC(=CO)CCl: O=CCC(C=O)CCl; -33.2; -33.4
- O=CC(C=CO)CCl: O=CCC(C=O)CCl; -32.2; -35.4
- O=CC(O)C=CO: O=CCC(O)C=O; -24.1; -26.3
- OC=CC(O)=CO: O=CCC(O)C=O; -48.1; -47.3
- O=CC=C(O)CO: O=CCC(O)C=O; 13.6; 11.6
- O=C(C=CO)CO: O=CCC(O)C=O; 28.3; 25.4
- OC=CCB(O)O: O=CCCB(O)O; -44.3; -41.4